Calculated bond strengths (isolated molecules, 298.15 K, some bonds left out, ±0.02 eV):

**COc1ncccc1C(F)(F)F**

bond: radicals formed; bond dissociation enthalpy (eV)
C-F: COc1ncccc1[C](F)F + fluorine atom ([F]); 5.175
C-H: COc1nc[c]cc1C(F)(F)F + hydrogen atom ([H]); 4.997
C-H: COc1ncc[c]c1C(F)(F)F + hydrogen atom ([H]); 4.940
C-C: COc1[c]cccn1 + F[C](F)F; 4.789
C-H: COc1n[c]ccc1C(F)(F)F + hydrogen atom ([H]); 4.699
C-O: methoxy radical (C[O]) + FC(F)(F)c1[c]nccc1; 4.535
C-H: [CH2]Oc1ncccc1C(F)(F)F + hydrogen atom ([H]); 4.297
C-O: methyl radical ([CH3]) + [O]c1ncccc1C(F)(F)F; 3.292

**CC(=O)Oc1ccnc(F)c1**

C-F: CC(=O)Oc1c[c]ncc1 + fluorine atom ([F]); 5.475
C-H: CC(=O)Oc1[c]c(F)ncc1 + hydrogen atom ([H]); 4.995
C-H: CC(=O)Oc1[c]cnc(F)c1 + hydrogen atom ([H]); 4.988
C-H: CC(=O)Oc1c[c]nc(F)c1 + hydrogen atom ([H]); 4.733
C-O: CC([O])=O + Fc1c[c]ccn1; 4.333
C-H: [CH2]C(=O)Oc1ccnc(F)c1 + hydrogen atom ([H]); 4.272
C-O: acetyl radical (C[C]=O) + [O]c1ccnc(F)c1; 3.576

**CC(=O)NN1CCCCC1**

C-H: CC(=O)NN1C[CH]CCC1 + hydrogen atom ([H]); 4.348
C-H: CC(=O)NN1CC[CH]CC1 + hydrogen atom ([H]); 4.315
C-H: [CH2]C(=O)NN1CCCCC1 + hydrogen atom ([H]); 4.261
C-H: CC(=O)NN1[CH]CCCC1 + hydrogen atom ([H]); 4.069
C-C: methyl radical ([CH3]) + O=[C]NN1CCCCC1; 3.795
N-H: CC(=O)[N]N1CCCCC1 + hydrogen atom ([H]); 3.662
C-N: acetyl radical (C[C]=O) + [NH]N1CCCCC1; 3.301
N-N: CC([NH])=O + C1CC[N]CC1; 3.151

**N#Cc1ccncc1N**

C-C: [C]#N + Nc1[c]ccnc1; 5.815
C-H: N#Cc1[c]cncc1N + hydrogen atom ([H]); 4.964
C-H: N#Cc1c[c]ncc1N + hydrogen atom ([H]); 4.745
C-N: N#Cc1[c]cncc1 + amino radical ([NH2]); 4.717
C-H: N#Cc1ccn[c]c1N + hydrogen atom ([H]); 4.622
N-H: N#Cc1ccncc1[NH] + hydrogen atom ([H]); 4.065

**C#CCNC(=O)C(N)C(C)(C)C**

C-H: [C]#CCNC(=O)C(N)C(C)(C)C + hydrogen atom ([H]); 5.776
C-C: [C]#C + [CH2]NC(=O)C(N)C(C)(C)C; 5.012
N-H: C#CC[N]C(=O)C(N)C(C)(C)C + hydrogen atom ([H]); 4.759
C-H: C#CCNC(=O)C(N)C([CH2])(C)C + hydrogen atom ([H]); 4.389
N-H: C#CCNC(=O)C([NH])C(C)(C)C + hydrogen atom ([H]); 4.339
C-N: C#CC[NH] + CC(C)(C)C(N)[C]=O; 4.204
C-H: C#CCNC(=O)[C](N)C(C)(C)C + hydrogen atom ([H]); 3.718
C-C: C#CCNC(=O)C(N)[C](C)C + methyl radical ([CH3]); 3.705
C-N: C#C[CH2] + CC(C)(C)C(N)C([NH])=O; 3.629
C-C: C#CCN[C]=O + CC(C)(C)[CH]N; 3.567
C-N: C#CCNC(=O)[CH]C(C)(C)C + amino radical ([NH2]); 3.566
C-H: C#C[CH]NC(=O)C(N)C(C)(C)C + hydrogen atom ([H]); 3.536
C-C: C#CCNC(=O)[CH]N + tert-butyl radical (C[C](C)C); 3.092

**OCC=CC(O)C1CC1**

C-H: OCC=CC(O)C1[CH]C1 + hydrogen atom ([H]); 4.731
C-H: OCC=[C]C(O)C1CC1 + hydrogen atom ([H]); 4.712
C-H: OCC=CC(O)[C]1CC1 + hydrogen atom ([H]); 4.678
C-H: OC[C]=CC(O)C1CC1 + hydrogen atom ([H]); 4.664
O-H: [O]C(C=CCO)C1CC1 + hydrogen atom ([H]); 4.635
O-H: [O]CC=CC(O)C1CC1 + hydrogen atom ([H]); 4.586
C-C: [CH2]O + [CH]=CC(O)C1CC1; 4.251
C-C: [CH]=CCO + O[CH]C1CC1; 4.189
C-O: hydroxyl radical ([OH]) + [CH2]C=CC(O)C1CC1; 3.450
C-O: OCC=C[CH]C1CC1 + hydroxyl radical ([OH]); 3.446
C-H: O[CH]C=CC(O)C1CC1 + hydrogen atom ([H]); 3.352
C-C: O[CH]C=CCO + [CH]1CC1; 3.345
C-H: OCC=C[C](O)C1CC1 + hydrogen atom ([H]); 3.197

**CC(C)(C)CC(N)CC(N)=O**

N-H: CC(C)(C)CC(N)CC([NH])=O + hydrogen atom ([H]); 4.920
C-H: [CH2]C(C)(C)CC(N)CC(N)=O + hydrogen atom ([H]); 4.411
N-H: CC(C)(C)CC([NH])CC(N)=O + hydrogen atom ([H]); 4.361
C-N: CC(C)(C)CC(N)C[C]=O + amino radical ([NH2]); 4.339
C-H: CC(C)(C)[CH]C(N)CC(N)=O + hydrogen atom ([H]); 4.257
C-H: CC(C)(C)CC(N)[CH]C(N)=O + hydrogen atom ([H]); 4.162
C-C: [CH2]C(N)CC(C)(C)C + N[C]=O; 3.894
C-H: CC(C)(C)C[C](N)CC(N)=O + hydrogen atom ([H]); 3.873
C-N: CC(C)(C)C[CH]CC(N)=O + amino radical ([NH2]); 3.718
C-C: tert-butyl radical (C[C](C)C) + [CH2]C(N)CC(N)=O; 3.695
C-C: methyl radical ([CH3]) + C[C](C)CC(N)CC(N)=O; 3.679
C-C: [CH2]C(C)(C)C + N[CH]CC(N)=O; 3.519
C-C: CC(C)(C)C[CH]N + [CH2]C(N)=O; 3.466

**CN(CC(F)(F)F)C(=O)CCO**

C-F: CN(C[C](F)F)C(=O)CCO + fluorine atom ([F]); 5.528
O-H: CN(CC(F)(F)F)C(=O)CC[O] + hydrogen atom ([H]); 4.686
C-O: [CH2]CC(=O)N(C)CC(F)(F)F + hydroxyl radical ([OH]); 4.225
C-H: CN(CC(F)(F)F)C(=O)[CH]CO + hydrogen atom ([H]); 4.189
C-H: CN([CH]C(F)(F)F)C(=O)CCO + hydrogen atom ([H]); 4.127
C-H: CN(CC(F)(F)F)C(=O)C[CH]O + hydrogen atom ([H]); 4.124
C-H: [CH2]N(CC(F)(F)F)C(=O)CCO + hydrogen atom ([H]); 4.064
C-N: C[N]CC(F)(F)F + O=[C]CCO; 4.011
C-N: methyl radical ([CH3]) + O=C(CCO)[N]CC(F)(F)F; 3.956
C-N: C[N]C(=O)CCO + [CH2]C(F)(F)F; 3.954
C-C: [CH2]N(C)C(=O)CCO + F[C](F)F; 3.933
C-C: CN([C]=O)CC(F)(F)F + [CH2]CO; 3.904
C-C: [CH2]C(=O)N(C)CC(F)(F)F + [CH2]O; 3.756